# Geometry (calculated, isolated molecules, Å, at the energy minimum)

17
C6H8F2O
C -1.3641 -0.3579 0.8388
H -0.0856 -0.3039 -1.7352
H 0.5050 -2.2575 -0.0239
H -2.3420 -0.8182 0.9174
C -0.2289 -1.1635 1.3971
C 0.9117 0.1064 -1.5968
H -2.2013 1.3732 0.0326
C -0.0429 1.6416 0.1066
H 0.0432 2.5768 0.6486
H -0.4543 -1.4090 2.4350
F 1.7024 -0.8990 -1.0884
O -0.0769 -2.4059 0.7246
C -1.2818 0.8693 0.3105
F 1.4314 0.4109 -2.8122
H 0.6990 -0.5923 1.3827
C 0.9522 1.3044 -0.7190
H 1.8328 1.9246 -0.8184
SMILES: OC/C=C\C=C/C(F)F

24
C9H14O
H -3.5080 1.0538 -0.4478
C 3.3408 -0.3353 2.9186
C -2.9751 0.2625 -0.9701
H -3.2747 1.1398 -2.9519
C -3.1096 0.1612 -2.5041
H 1.2042 -1.3021 1.5694
H -3.1984 -0.6934 -0.4950
C 0.4927 0.4041 0.4313
H 2.6164 1.4059 1.7771
H -1.0017 0.1429 -3.3656
C 2.4139 0.3590 1.9778
C -1.4438 0.4244 -1.1563
C -0.5268 -0.2142 -0.1819
H -3.8346 -0.5414 -2.9069
O 4.6894 -0.2994 2.4619
H -0.7053 -1.2661 0.0301
H 4.6967 -0.6373 1.5639
H 3.3575 0.1620 3.8873
C -1.6184 -0.2315 -2.5516
H 0.6775 1.4539 0.2257
C 1.3902 -0.2516 1.3647
H -1.4957 -1.3124 -2.4773
H 3.0078 -1.3656 3.0743
H -1.1948 1.4807 -1.2736
SMILES: OC/C=C/C=C/C1CCC1

24
C9H14O
C -0.1234 0.8603 1.2138
H -0.6074 -0.1056 1.0752
H -0.9857 -2.5358 -3.8865
C 0.0687 -0.6233 -1.5067
H -0.4348 2.0436 4.0804
C 0.6385 0.6771 -1.1997
H 0.8019 -0.7605 -3.4746
C -1.1018 1.8324 1.9248
H -2.1628 1.7258 1.7112
C 0.2168 -1.2327 -2.6922
C 0.6981 0.8400 2.5307
H -0.8020 2.8654 1.7465
H -0.9684 -2.9198 -2.1632
H 1.0379 2.2912 0.0539
H -1.1498 0.4819 3.6454
C -0.3540 -2.5763 -3.0005
C -0.5629 1.3221 3.2775
H 1.1828 1.1539 -2.0073
C 0.5540 1.3218 -0.0237
O 0.6597 -3.5265 -3.3132
H -0.5099 -1.1253 -0.7393
H 1.4631 1.6166 2.5102
H 1.2882 -3.5236 -2.5884
H 1.1532 -0.1027 2.8259
SMILES: OC/C=C/C=C\C1CCC1